**Electron affinities of radicals, computed (isolated molecules, 298.15 K, machine-learned potential, ±0.5 kcal/mol)**

radical	anion	electron affinity (kcal/mol)
CN(C)C(C)(C)CC[O]	CN(C)C(C)(C)CC[O-]	45.0
CN(C)C(C)(C)[CH]C=O	CN(C)C(C)(C)[CH-]C=O	46.6